**Bond strengths, computed (gas phase, 298.15 K, from a machine-learned potential, ±0.6 kcal/mol)**

CN(CN)C(=O)CC#N

{"bond": "C-N", "radicals_formed": "[CH3] + N#CCC(=O)[N]CN", "bond_dissociation_enthalpy_kcal_per_mol": 90.4}
{"bond": "C-N", "radicals_formed": "C[N]C(=O)CC#N + [CH2]N", "bond_dissociation_enthalpy_kcal_per_mol": 87.0}
{"bond": "C-N", "radicals_formed": "[CH2]N(C)C(=O)CC#N + [NH2]", "bond_dissociation_enthalpy_kcal_per_mol": 82.3}
{"bond": "C-N", "radicals_formed": "C[N]CN + N#CC[C]=O", "bond_dissociation_enthalpy_kcal_per_mol": 93.8}
{"bond": "C-C", "radicals_formed": "CN([C]=O)CN + [CH2]C#N", "bond_dissociation_enthalpy_kcal_per_mol": 77.2}
{"bond": "C-C", "radicals_formed": "[CH2]C(=O)N(C)CN + [C]#N", "bond_dissociation_enthalpy_kcal_per_mol": 115.9}
{"bond": "C-H", "radicals_formed": "[CH2]N(CN)C(=O)CC#N + [H]", "bond_dissociation_enthalpy_kcal_per_mol": 92.9}
{"bond": "C-H", "radicals_formed": "CN([CH]N)C(=O)CC#N + [H]", "bond_dissociation_enthalpy_kcal_per_mol": 91.0}
{"bond": "N-H", "radicals_formed": "CN(C[NH])C(=O)CC#N + [H]", "bond_dissociation_enthalpy_kcal_per_mol": 102.3}
{"bond": "C-H", "radicals_formed": "CN(CN)C(=O)[CH]C#N + [H]", "bond_dissociation_enthalpy_kcal_per_mol": 92.3}

COC(=O)CNC(=O)C(CCl)C1CC1

{"bond": "C-O", "radicals_formed": "[CH3] + [O]C(=O)CNC(=O)C(CCl)C1CC1", "bond_dissociation_enthalpy_kcal_per_mol": 89.5}
{"bond": "C-O", "radicals_formed": "C[O] + O=[C]CNC(=O)C(CCl)C1CC1", "bond_dissociation_enthalpy_kcal_per_mol": 101.5}
{"bond": "C-C", "radicals_formed": "CO[C]=O + [CH2]NC(=O)C(CCl)C1CC1", "bond_dissociation_enthalpy_kcal_per_mol": 87.5}
{"bond": "C-N", "radicals_formed": "[CH2]C(=O)OC + [NH]C(=O)C(CCl)C1CC1", "bond_dissociation_enthalpy_kcal_per_mol": 93.5}
{"bond": "C-N", "radicals_formed": "COC(=O)C[NH] + O=[C]C(CCl)C1CC1", "bond_dissociation_enthalpy_kcal_per_mol": 99.3}
{"bond": "C-C", "radicals_formed": "COC(=O)CN[C]=O + ClC[CH]C1CC1", "bond_dissociation_enthalpy_kcal_per_mol": 84.4}
{"bond": "C-C", "radicals_formed": "COC(=O)CNC(=O)[CH]C1CC1 + [CH2]Cl", "bond_dissociation_enthalpy_kcal_per_mol": 80.0}
{"bond": "C-Cl", "radicals_formed": "[CH2]C(C(=O)NCC(=O)OC)C1CC1 + [Cl]", "bond_dissociation_enthalpy_kcal_per_mol": 86.1}
{"bond": "C-C", "radicals_formed": "COC(=O)CNC(=O)[CH]CCl + [CH]1CC1", "bond_dissociation_enthalpy_kcal_per_mol": 94.1}
{"bond": "C-H", "radicals_formed": "[CH2]OC(=O)CNC(=O)C(CCl)C1CC1 + [H]", "bond_dissociation_enthalpy_kcal_per_mol": 100.0}
{"bond": "C-H", "radicals_formed": "COC(=O)[CH]NC(=O)C(CCl)C1CC1 + [H]", "bond_dissociation_enthalpy_kcal_per_mol": 84.7}
{"bond": "N-H", "radicals_formed": "COC(=O)C[N]C(=O)C(CCl)C1CC1 + [H]", "bond_dissociation_enthalpy_kcal_per_mol": 110.2}
{"bond": "C-H", "radicals_formed": "COC(=O)CNC(=O)[C](CCl)C1CC1 + [H]", "bond_dissociation_enthalpy_kcal_per_mol": 90.7}
{"bond": "C-H", "radicals_formed": "COC(=O)CNC(=O)C([CH]Cl)C1CC1 + [H]", "bond_dissociation_enthalpy_kcal_per_mol": 99.2}
{"bond": "C-H", "radicals_formed": "COC(=O)CNC(=O)C(CCl)[C]1CC1 + [H]", "bond_dissociation_enthalpy_kcal_per_mol": 107.9}
{"bond": "C-H", "radicals_formed": "COC(=O)CNC(=O)C(CCl)C1[CH]C1 + [H]", "bond_dissociation_enthalpy_kcal_per_mol": 108.9}

COC(=O)c1c[nH]c2cc(Cl)ccc12

{"bond": "C-O", "radicals_formed": "[CH3] + [O]C(=O)c1c[nH]c2cc(Cl)ccc12", "bond_dissociation_enthalpy_kcal_per_mol": 87.9}
{"bond": "C-O", "radicals_formed": "C[O] + O=[C]c1c[nH]c2cc(Cl)ccc12", "bond_dissociation_enthalpy_kcal_per_mol": 99.8}
{"bond": "C-C", "radicals_formed": "CO[C]=O + Clc1ccc2[c]c[nH]c2c1", "bond_dissociation_enthalpy_kcal_per_mol": 117.3}
{"bond": "C-Cl", "radicals_formed": "COC(=O)c1c[nH]c2c[c]ccc12 + [Cl]", "bond_dissociation_enthalpy_kcal_per_mol": 97.1}
{"bond": "C-H", "radicals_formed": "[CH2]OC(=O)c1c[nH]c2cc(Cl)ccc12 + [H]", "bond_dissociation_enthalpy_kcal_per_mol": 99.0}
{"bond": "C-H", "radicals_formed": "COC(=O)c1[c][nH]c2cc(Cl)ccc12 + [H]", "bond_dissociation_enthalpy_kcal_per_mol": 120.4}
{"bond": "N-H", "radicals_formed": "COC(=O)C1=C[N]c2cc(Cl)ccc21 + [H]", "bond_dissociation_enthalpy_kcal_per_mol": 93.9}
{"bond": "C-H", "radicals_formed": "COC(=O)c1c[nH]c2[c]c(Cl)ccc12 + [H]", "bond_dissociation_enthalpy_kcal_per_mol": 115.5}
{"bond": "C-H", "radicals_formed": "COC(=O)c1c[nH]c2cc(Cl)[c]cc12 + [H]", "bond_dissociation_enthalpy_kcal_per_mol": 114.7}
{"bond": "C-H", "radicals_formed": "COC(=O)c1c[nH]c2cc(Cl)c[c]c12 + [H]", "bond_dissociation_enthalpy_kcal_per_mol": 114.7}

COC(Cc1ccc(Cl)cc1)=NCOC(C)=O

{"bond": "C-O", "radicals_formed": "[CH3] + CC(=O)OCN=C([O])Cc1ccc(Cl)cc1", "bond_dissociation_enthalpy_kcal_per_mol": 72.3}
{"bond": "C-O", "radicals_formed": "C[O] + CC(=O)OCN=[C]Cc1ccc(Cl)cc1", "bond_dissociation_enthalpy_kcal_per_mol": 97.8}
{"bond": "C-C", "radicals_formed": "CO[C]=NCOC(C)=O + [CH2]c1ccc(Cl)cc1", "bond_dissociation_enthalpy_kcal_per_mol": 83.3}
{"bond": "C-C", "radicals_formed": "[CH2]C(=NCOC(C)=O)OC + Clc1cc[c]cc1", "bond_dissociation_enthalpy_kcal_per_mol": 98.0}
{"bond": "C-Cl", "radicals_formed": "COC(Cc1cc[c]cc1)=NCOC(C)=O + [Cl]", "bond_dissociation_enthalpy_kcal_per_mol": 96.6}
{"bond": "C-N", "radicals_formed": "COC(=[N])Cc1ccc(Cl)cc1 + [CH2]OC(C)=O", "bond_dissociation_enthalpy_kcal_per_mol": 82.3}
{"bond": "C-O", "radicals_formed": "[CH2]N=C(Cc1ccc(Cl)cc1)OC + CC([O])=O", "bond_dissociation_enthalpy_kcal_per_mol": 80.6}
{"bond": "C-O", "radicals_formed": "COC(Cc1ccc(Cl)cc1)=NC[O] + C[C]=O", "bond_dissociation_enthalpy_kcal_per_mol": 98.3}
{"bond": "C-C", "radicals_formed": "COC(Cc1ccc(Cl)cc1)=NCO[C]=O + [CH3]", "bond_dissociation_enthalpy_kcal_per_mol": 94.9}
{"bond": "C-H", "radicals_formed": "[CH2]OC(Cc1ccc(Cl)cc1)=NCOC(C)=O + [H]", "bond_dissociation_enthalpy_kcal_per_mol": 98.7}
{"bond": "C-H", "radicals_formed": "COC([CH]c1ccc(Cl)cc1)=NCOC(C)=O + [H]", "bond_dissociation_enthalpy_kcal_per_mol": 87.6}
{"bond": "C-H", "radicals_formed": "COC(Cc1[c]cc(Cl)cc1)=NCOC(C)=O + [H]", "bond_dissociation_enthalpy_kcal_per_mol": 112.5}
{"bond": "C-H", "radicals_formed": "COC(Cc1c[c]c(Cl)cc1)=NCOC(C)=O + [H]", "bond_dissociation_enthalpy_kcal_per_mol": 114.2}
{"bond": "C-H", "radicals_formed": "COC(Cc1ccc(Cl)cc1)=N[CH]OC(C)=O + [H]", "bond_dissociation_enthalpy_kcal_per_mol": 88.8}
{"bond": "C-H", "radicals_formed": "[CH2]C(=O)OCN=C(Cc1ccc(Cl)cc1)OC + [H]", "bond_dissociation_enthalpy_kcal_per_mol": 98.6}

CC(N=[N+]=[N-])c1ccncc1

{"bond": "C-C", "radicals_formed": "[CH3] + [N-]=[N+]=N[CH]c1ccncc1", "bond_dissociation_enthalpy_kcal_per_mol": 72.0}
{"bond": "C-N", "radicals_formed": "C[CH]c1ccncc1 + [N]=[N+]=[N-]", "bond_dissociation_enthalpy_kcal_per_mol": 60.6}
{"bond": "C-C", "radicals_formed": "C[CH]N=[N+]=[N-] + [c]1ccncc1", "bond_dissociation_enthalpy_kcal_per_mol": 92.6}
{"bond": "C-H", "radicals_formed": "[CH2]C(N=[N+]=[N-])c1ccncc1 + [H]", "bond_dissociation_enthalpy_kcal_per_mol": 103.5}
{"bond": "C-H", "radicals_formed": "C[C](N=[N+]=[N-])c1ccncc1 + [H]", "bond_dissociation_enthalpy_kcal_per_mol": 83.5}
{"bond": "C-H", "radicals_formed": "CC(N=[N+]=[N-])c1[c]cncc1 + [H]", "bond_dissociation_enthalpy_kcal_per_mol": 113.2}
{"bond": "C-H", "radicals_formed": "CC(N=[N+]=[N-])c1c[c]ncc1 + [H]", "bond_dissociation_enthalpy_kcal_per_mol": 107.4}

CC(=O)Oc1cnc(-c2ccccc2)nc1

{"bond": "C-C", "radicals_formed": "[CH3] + O=[C]Oc1cnc(-c2ccccc2)nc1", "bond_dissociation_enthalpy_kcal_per_mol": 95.3}
{"bond": "C-O", "radicals_formed": "C[C]=O + [O]c1cnc(-c2ccccc2)nc1", "bond_dissociation_enthalpy_kcal_per_mol": 74.4}
{"bond": "C-O", "radicals_formed": "CC([O])=O + [c]1cnc(-c2ccccc2)nc1", "bond_dissociation_enthalpy_kcal_per_mol": 100.0}
{"bond": "C-C", "radicals_formed": "CC(=O)Oc1cn[c]nc1 + [c]1ccccc1", "bond_dissociation_enthalpy_kcal_per_mol": 118.3}
{"bond": "C-H", "radicals_formed": "[CH2]C(=O)Oc1cnc(-c2ccccc2)nc1 + [H]", "bond_dissociation_enthalpy_kcal_per_mol": 98.5}
{"bond": "C-H", "radicals_formed": "CC(=O)Oc1[c]nc(-c2ccccc2)nc1 + [H]", "bond_dissociation_enthalpy_kcal_per_mol": 106.5}
{"bond": "C-H", "radicals_formed": "CC(=O)Oc1cnc(-c2[c]cccc2)nc1 + [H]", "bond_dissociation_enthalpy_kcal_per_mol": 113.8}
{"bond": "C-H", "radicals_formed": "CC(=O)Oc1cnc(-c2c[c]ccc2)nc1 + [H]", "bond_dissociation_enthalpy_kcal_per_mol": 112.7}
{"bond": "C-H", "radicals_formed": "CC(=O)Oc1cnc(-c2cc[c]cc2)nc1 + [H]", "bond_dissociation_enthalpy_kcal_per_mol": 112.7}

C[N+](C)([O-])CCS(C)(=O)=O

{"bond": "C-C", "radicals_formed": "[CH2][N+](C)(C)[O-] + [CH2]S(C)(=O)=O", "bond_dissociation_enthalpy_kcal_per_mol": 95.1}
{"bond": "C-S", "radicals_formed": "[CH2]C[N+](C)(C)[O-] + C[S](=O)=O", "bond_dissociation_enthalpy_kcal_per_mol": 73.3}
{"bond": "C-S", "radicals_formed": "C[N+](C)([O-])CC[S](=O)=O + [CH3]", "bond_dissociation_enthalpy_kcal_per_mol": 71.6}
{"bond": "C-H", "radicals_formed": "[CH2][N+](C)([O-])CCS(C)(=O)=O + [H]", "bond_dissociation_enthalpy_kcal_per_mol": 102.8}
{"bond": "C-H", "radicals_formed": "C[N+](C)([O-])[CH]CS(C)(=O)=O + [H]", "bond_dissociation_enthalpy_kcal_per_mol": 98.5}
{"bond": "C-H", "radicals_formed": "C[N+](C)([O-])C[CH]S(C)(=O)=O + [H]", "bond_dissociation_enthalpy_kcal_per_mol": 100.2}
{"bond": "C-H", "radicals_formed": "[CH2]S(=O)(=O)CC[N+](C)(C)[O-] + [H]", "bond_dissociation_enthalpy_kcal_per_mol": 103.6}